**Geometry, computed (isolated molecules, Å, at the energy minimum)**

32
C8H17ClN2O2S2
C -0.027 -0.007 0.584
C -2.260 1.309 0.416
H 1.495 1.340 -0.207
H -1.267 0.633 2.165
O -0.646 -0.043 -2.588
Cl 0.474 -3.312 2.655
H -2.876 0.416 0.344
S 0.190 1.008 -2.091
H 1.838 -3.339 0.017
H 1.548 0.355 -3.729
N 1.537 1.088 -3.034
N 1.392 -2.456 0.221
H -0.482 -3.344 -0.201
C 1.495 -2.162 1.590
C -0.972 1.059 1.202
H -1.561 -1.033 -0.520
C -0.257 2.380 1.474
O -0.301 2.346 -1.976
C 0.048 -2.402 -0.362
H 1.633 2.009 -3.437
H -0.891 3.020 2.085
H -2.841 2.064 0.945
H 1.588 -0.313 -0.806
H -1.305 -1.614 1.125
C 0.902 0.491 -0.541
H 0.164 -2.257 -1.435
S 1.124 -0.443 1.969
H -0.051 2.909 0.543
H -2.071 1.688 -0.585
C -0.800 -1.275 0.219
H 0.683 2.238 2.011
H 2.500 -2.355 1.947

Structure: CC(C)[C@]1(CS(N)(=O)=O)CCN[C@H](Cl)S1

12
C3H6FNO
H -1.023 0.985 0.363
F 1.168 0.898 -1.049
H -0.212 -0.127 2.454
C -0.543 0.006 0.326
H 0.714 -1.051 -1.098
H -1.333 -0.744 0.296
N -0.752 0.003 -2.093
H 0.829 -1.184 1.503
C 0.225 -0.081 -0.973
O -0.581 0.945 -2.819
H 1.147 0.550 1.559
C 0.361 -0.200 1.532

Structure: CC[C@H](F)N=O